Conformers of CC(=O)C(=C=O)CS(C)(=O)=O (computed, gas phase, atoms numbered as in the SMILES, hydrogens last, from a machine-learned potential, ±0.1 kcal/mol)

{"conformer": "1", "shape": "C1-C2-C4-C5 -7°; C2-C4-C7-S8 101°; C4-C7-S8-C9 -65°", "delta_e_kcal_per_mol": 0.00}
{"conformer": "2", "shape": "C1-C2-C4-C5 -5°; C2-C4-C7-S8 102°; C4-C7-S8-C9 -64°", "delta_e_kcal_per_mol": 0.01}
{"conformer": "3", "shape": "C1-C2-C4-C5 0°; C2-C4-C7-S8 113°; C4-C7-S8-C9 178°", "delta_e_kcal_per_mol": 1.98}